Conformers of CC(=O)NCOC(=N)CB(O)O, computed (isolated molecules, atoms numbered as in the SMILES, hydrogens last, ±0.4 kJ/mol):

{"conformer": "1", "shape": "C1-C2-N4-C5 172°; C2-N4-C5-O6 -65°; N4-C5-O6-C7 -67°; C5-O6-C7-N8 -4°; O6-C7-C9-B10 -65°; hydrogen bond O11-H···O3 2.29 Å", "energy_above_the_lowest_kj_per_mol": 0.0}
{"conformer": "2", "shape": "C1-C2-N4-C5 171°; C2-N4-C5-O6 -67°; N4-C5-O6-C7 -67°; C5-O6-C7-N8 -4°; O6-C7-C9-B10 -66°", "energy_above_the_lowest_kj_per_mol": 13.9}
{"conformer": "3", "shape": "C1-C2-N4-C5 -11°; C2-N4-C5-O6 -78°; N4-C5-O6-C7 179°; C5-O6-C7-N8 1°; O6-C7-C9-B10 -58°", "energy_above_the_lowest_kj_per_mol": 22.6}